**Computed tautomers (gas phase, 298.15 K, ±1.9 kJ/mol)**

| tautomer A | tautomer B | ΔH (A to B) (kJ/mol) | ΔG (A to B) (kJ/mol) |
| --- | --- | --- | --- |
| CSC1CCC(O)=C(Br)C1 | CSC1CCC(=O)C(Br)C1 | -25 | -25 |
| CSC1CC=C(O)C(Br)C1 | CSC1CCC(=O)C(Br)C1 | -33 | -33 |